# Electron affinities of radicals (calculated, gas phase, 298.15 K, ±0.03 eV)

radical: anion | electron affinity (eV)
NC(=O)n1cnc([N]C(=O)c2cccc3c2CCSC3)c1: NC(=O)n1cnc([N-]C(=O)c2cccc3c2CCSC3)c1 | 3.177
[NH]C(=O)c1sccc1Cl: [NH-]C(=O)c1sccc1Cl | 3.259
[NH]C(=O)c1nsc(Cl)n1: [NH-]C(=O)c1nsc(Cl)n1 | 3.323
NC(=O)c1sncc1[CH]C(=O)c1cccc2nnsc12: NC(=O)c1sncc1[CH-]C(=O)c1cccc2nnsc12 | 3.337
[NH]C(=O)c1occc1SCn1nnc(C(F)(F)F)n1: [NH-]C(=O)c1occc1SCn1nnc(C(F)(F)F)n1 | 3.698
[NH]C(=O)c1nonc1Br: [NH-]C(=O)c1nonc1Br | 3.719
[NH]C(=O)c1nnon1: [NH-]C(=O)c1nnon1 | 3.738
[NH]C(=O)n1cnc(NC(=O)c2cccc3c2CCSC3)c1: [NH-]C(=O)n1cnc(NC(=O)c2cccc3c2CCSC3)c1 | 3.750
[NH]C(=O)c1occ([N+](=O)[O-])c1COC1CCCSC1: [NH-]C(=O)c1occ([N+](=O)[O-])c1COC1CCCSC1 | 3.762
[NH]C(=O)n1ccnn1: [NH-]C(=O)n1ccnn1 | 3.769
[NH]C(=O)c1sncc1CC(=O)c1cccc2nnsc12: [NH-]C(=O)c1sncc1CC(=O)c1cccc2nnsc12 | 3.872
[NH]C(=O)c1nnno1: [NH-]C(=O)c1nnno1 | 3.949
[NH]C(=O)c1onnc1NC(=O)C(F)(F)F: [NH-]C(=O)c1onnc1NC(=O)C(F)(F)F | 4.353